Isomers, calculated (isolated molecules, 298.15 K, machine-learned potential, ±0.014 eV)

C8H10S

| isomer | ΔH relative to the lowest isomer listed (eV) |
| --- | --- |
| C#C/C=C\S[C@@H](C)C=C | 1.893 |
| C[C@@H]1C[C@@H]1c1cccs1 | 0.000 |

C13H16N6O2S

| isomer | ΔH relative to the lowest isomer listed (eV) |
| --- | --- |
| Cc1c(NN)c2c(c3ncnnc13)OCC[C@@]2(C)S/C=N\O | 0.000 |
| Cc1c(NN)c2c(c3ncnnc13)OCC[C@@]2(C)S/C=N/O | 0.118 |

C13H13FO2

| isomer | ΔH relative to the lowest isomer listed (eV) |
| --- | --- |
| CC(=O)C[C@@H](C=O)/C=C\c1ccc(F)cc1 | 0.088 |
| CC(=O)C[C@@H](C=O)/C=C/c1ccc(F)cc1 | 0.000 |

C18H17N5O

| isomer | ΔH relative to the lowest isomer listed (eV) |
| --- | --- |
| CN(C)c1ccc2cccc(/C=N/c3ccncc3C(N)=O)c2n1 | 0.000 |
| CN(C)c1ccc2cccc(/C=N\c3ccncc3C(N)=O)c2n1 | 0.121 |